Electron affinities of radicals, calculated (isolated molecules, 298.15 K, from a machine-learned potential, ±0.4 kcal/mol):

| radical | anion | electron affinity (kcal/mol) |
| --- | --- | --- |
| O=C[CH]CCCBr | O=C[CH-]CCCBr | 49.4 |